Reaction energies (computed, gas phase, 298.15 K, machine-learned potential, ±2 kJ/mol)

reaction	heat of reaction (kJ/mol)
CC(=O)OCCOO + ClCl = O=C(CCl)OCCOO + Cl	-80.5
CC(=O)OCCOO + O = CC(=O)O + OCCOO	27.7
CC(=O)OCCOO = CC(=O)OCC=O + O	-220.5
CC(=O)OCCOO + [H][H] = CC(=O)OCCO + O	-304.1
CC(Br)OO + C = CC + OOCBr	34.6
CC(Br)OO = CC(=O)Br + O	-268.6
CC(Br)OO = C=COO + Br	87.4
CC(Br)OO + CSC = CC(O)Br + CS(C)=O	-188.0
CC(C#N)OO + C = C#N + CC(C)OO	17.6
CC(C#N)OO + O = CC(OO)C(N)=O	-92.8
CC(C#N)OO + CSC = CC(O)C#N + CS(C)=O	-191.5
CC(C#N)OO + ClCl = N#CC(CCl)OO + Cl	-104.3
CC(C)(C)CCOO + [H][H] = CC(C)(C)CCO + O	-314.4
CC(C)(C)CCOO + CSC = CC(C)(C)CCO + CS(C)=O	-186.7
CC(C)(C)CCOO + ClCl = CC(C)(C)CC(Cl)OO + Cl	-143.9
CC(C)(C)CCOO + C = CCC(C)(C)C + COO	20.9